Electron affinities of radicals, calculated (isolated molecules, 298.15 K, machine-learned potential, ±2 kJ/mol):

radical	anion	electron affinity (kJ/mol)
[NH]C(=O)COC(=O)C(N)C1CC1	[NH-]C(=O)COC(=O)C(N)C1CC1	321
NC(=O)[CH]OC(=O)C(N)C1CC1	NC(=O)[CH-]OC(=O)C(N)C1CC1	170
N[C](C(=O)OCC(N)=O)C1CC1	NC(=O)COC(=O)[C-](N)C1CC1	155
[NH]C(=O)COC(=O)C(N)CO	[NH-]C(=O)COC(=O)C(N)CO	343
NC(=O)[CH]OC(=O)C(N)CO	NC(=O)[CH-]OC(=O)C(N)CO	219
N[C](CO)C(=O)OCC(N)=O	NC(=O)COC(=O)[C-](N)CO	172
[NH]C(CO)C(=O)OCC(N)=O	[NH-]C(CO)C(=O)OCC(N)=O	180
[NH]C(=O)COC(=O)C(N)Cl	[NH-]C(=O)COC(=O)C(N)Cl	321
NC(=O)[CH]OC(=O)C(N)Cl	NC(=O)[CH-]OC(=O)C(N)Cl	186
N[C](Cl)C(=O)OCC(N)=O	NC(=O)COC(=O)[C-](N)Cl	182
[NH]C(=O)COC(=O)C(N)c1ccccc1	[NH-]C(=O)COC(=O)C(N)c1ccccc1	332
NC(=O)[CH]OC(=O)C(N)c1ccccc1	NC(=O)[CH-]OC(=O)C(N)c1ccccc1	173
N[C](C(=O)OCC(N)=O)c1ccccc1	NC(=O)COC(=O)[C-](N)c1ccccc1	188
[NH]C(C(=O)OCC(N)=O)c1ccccc1	[NH-]C(C(=O)OCC(N)=O)c1ccccc1	178
N[C](Br)C(=O)OCC(F)(F)F	N[C-](Br)C(=O)OCC(F)(F)F	178
N[C](Br)C(=O)OCC=O	N[C-](Br)C(=O)OCC=O	178
NC(Br)C(=O)O[CH]C=O	NC(Br)C(=O)O[CH-]C=O	225
N[C](Br)C(=O)OCCc1ccccc1	N[C-](Br)C(=O)OCCc1ccccc1	162
N[C](Br)C(=O)OCF	N[C-](Br)C(=O)OCF	168